Computed positions (Å), relaxed molecules. Atoms in the order of the SMILES, hydrogens last

atom x y z
O1 1.93 2.83 -1.48
N2 0.73 2.64 -0.77
C3 0.81 1.64 0.03
C4 2.05 0.80 0.15
C5 2.25 -0.16 -1.04
C6 1.17 -1.20 -1.13
C7 1.28 -2.41 -0.44
C8 0.24 -3.33 -0.44
C9 -0.94 -3.05 -1.13
C10 -1.06 -1.85 -1.83
C11 -0.01 -0.94 -1.83
C12 -0.39 1.39 0.85
C13 -1.32 2.42 1.08
C14 -2.46 2.19 1.83
C15 -2.68 0.92 2.35
F16 -3.79 0.70 3.07
C17 -1.79 -0.11 2.15
C18 -0.64 0.13 1.40
H19 1.72 3.60 -2.01
H20 2.91 1.47 0.20
H21 2.02 0.23 1.08
H22 3.22 -0.65 -0.92
H23 2.29 0.43 -1.96
H24 2.19 -2.62 0.10
H25 0.34 -4.26 0.10
H26 -1.75 -3.76 -1.13
H27 -1.96 -1.63 -2.38
H28 -0.11 0.00 -2.37
H29 -1.13 3.39 0.67
H30 -3.18 2.97 2.02
H31 -1.99 -1.09 2.57
H32 0.04 -0.69 1.23

SMILES: O/N=C(\CCc1ccccc1)c1ccc(F)cc1

---

atom x y z
C1 -0.16 3.04 0.67
C2 0.17 1.87 0.12
C3 -0.28 0.59 0.66
C4 -0.01 -0.64 0.20
C5 -0.56 -1.87 0.84
C6 0.89 -0.88 -0.99
C7 0.16 -1.55 -2.08
N8 -0.42 -2.07 -2.93
H9 -0.79 3.09 1.55
H10 0.18 3.98 0.25
H11 0.80 1.87 -0.76
H12 -0.92 0.66 1.53
H13 0.25 -2.51 1.20
H14 -1.14 -2.45 0.13
H15 -1.20 -1.62 1.68
H16 1.71 -1.54 -0.70
H17 1.33 0.03 -1.38

SMILES: C=C/C=C(/C)CC#N